Calculated bond dissociation enthalpy by substituent (gas phase, 298.15 K, from a machine-learned potential, ±0.6 kcal/mol)

| substituent | molecule | product | bond dissociation enthalpy (kcal/mol) |
| --- | --- | --- | --- |
| propynyl | CC#CCSSCS(C)(=O)=O | [CH2]C#CC + CS(=O)(=O)CS[S] | 50.0 |
| 4-nitrophenyl | CS(=O)(=O)CSSCc1ccc([N+](=O)[O-])cc1 | CS(=O)(=O)CS[S] + [CH2]c1ccc([N+](=O)[O-])cc1 | 51.2 |
| 4-chlorophenyl | CS(=O)(=O)CSSCc1ccc(Cl)cc1 | CS(=O)(=O)CS[S] + [CH2]c1ccc(Cl)cc1 | 51.7 |
| dimethylphosphino | CP(C)CSSCS(C)(=O)=O | [CH2]P(C)C + CS(=O)(=O)CS[S] | 58.3 |
| H | CSSCS(C)(=O)=O | [CH3] + CS(=O)(=O)CS[S] | 61.5 |